Calculated conformers of NN[C@@H]1CCC[C@@H]2OCS[C@H]21 (gas phase, atoms numbered as in the SMILES, hydrogens last, from a machine-learned potential, ±0.004 eV)

conformer	shape	relative energy (eV)
1	H12-N1-N2-C3 -152°; N1-N2-C3-C4 72°; N2 on C3 equatorial; O8 on C7 equatorial; S10 on C11 equatorial	0.000
2	H12-N1-N2-C3 154°; N1-N2-C3-C4 -71°; N2 on C3 equatorial; O8 on C7 equatorial; S10 on C11 equatorial	0.013
3	H12-N1-N2-C3 -82°; N1-N2-C3-C4 72°; N2 on C3 equatorial; O8 on C7 equatorial; S10 on C11 equatorial	0.054
4	H12-N1-N2-C3 92°; N1-N2-C3-C4 -61°; N2 on C3 equatorial; O8 on C7 equatorial; S10 on C11 equatorial	0.068
5	H12-N1-N2-C3 -86°; N1-N2-C3-C4 -64°; N2 on C3 equatorial; O8 on C7 equatorial; S10 on C11 equatorial	0.077